Electron affinities of radicals (calculated, isolated molecules, 298.15 K, ±0.5 kcal/mol)

| radical | anion | electron affinity (kcal/mol) |
| --- | --- | --- |
| Cc1ccncc1[NH] | Cc1ccncc1[NH-] | 42.8 |